**Reaction enthalpies from bond strengths (calculated, gas phase, 298.15 K, bond dissociation enthalpies in kcal/mol, from a machine-learned potential, ±0.5 kcal/mol)**

CCc1cn[nH]n1 + Cl (hydrogen chloride) -> Clc1cn[nH]n1 + CC (ethane); broken C-C in CCc1cn[nH]n1 110.5, Cl-H in Cl (hydrogen chloride) 103.0; formed C-Cl in Clc1cn[nH]n1 100.4, C-H in CC (ethane) 101.0; ΔH 213.5 - 201.4 = 12.1 kcal/mol